Conformers, computed (isolated molecules, atoms numbered as in the SMILES, hydrogens last, machine-learned potential, ±0.4 kJ/mol):

OCC[C@H](O)[C@@H](O)C[C@H]1CO1:

{"conformer": "1", "shape": "H12-O1-C2-C3 75°; O1-C2-C3-C4 -51°; C2-C3-C4-O5 -43°; C3-C4-O5-H18 -165°; C3-C4-C6-O7 173°; hydrogen bond O5-H···O7 2.16 Å; hydrogen bond O7-H···O11 1.99 Å", "delta_e_kj_per_mol": 0.00}
{"conformer": "2", "shape": "H12-O1-C2-C3 -173°; O1-C2-C3-C4 63°; C2-C3-C4-O5 -69°; C3-C4-O5-H18 39°; C3-C4-C6-O7 67°; hydrogen bond O5-H···O1 1.91 Å; hydrogen bond O7-H···O5 2.13 Å", "delta_e_kj_per_mol": 1.33}
{"conformer": "3", "shape": "H12-O1-C2-C3 -175°; O1-C2-C3-C4 61°; C2-C3-C4-O5 -71°; C3-C4-O5-H18 44°; C3-C4-C6-O7 169°; hydrogen bond O5-H···O1 1.93 Å; hydrogen bond O7-H···O5 2.07 Å", "delta_e_kj_per_mol": 1.34}
{"conformer": "4", "shape": "H12-O1-C2-C3 -65°; O1-C2-C3-C4 -178°; C2-C3-C4-O5 -67°; C3-C4-O5-H18 155°; C3-C4-C6-O7 54°; hydrogen bond O5-H···O11 2.10 Å", "delta_e_kj_per_mol": 5.84}
{"conformer": "5", "shape": "H12-O1-C2-C3 -78°; O1-C2-C3-C4 49°; C2-C3-C4-O5 177°; C3-C4-O5-H18 161°; C3-C4-C6-O7 -74°; hydrogen bond O1-H···O7 2.02 Å; hydrogen bond O7-H···O11 1.94 Å", "delta_e_kj_per_mol": 7.03}

OCC[C@H](O)[C@@H](O)C[C@@H]1CO1:

{"conformer": "1", "shape": "H12-O1-C2-C3 -173°; O1-C2-C3-C4 60°; C2-C3-C4-O5 -73°; C3-C4-O5-H18 47°; C3-C4-C6-O7 175°; hydrogen bond O5-H···O1 1.95 Å; hydrogen bond O7-H···O5 2.10 Å", "delta_e_kj_per_mol": 0.00}
{"conformer": "2", "shape": "H12-O1-C2-C3 -46°; O1-C2-C3-C4 69°; C2-C3-C4-O5 -60°; C3-C4-O5-H18 -78°; C3-C4-C6-O7 67°; hydrogen bond O1-H···O5 1.99 Å; hydrogen bond O5-H···O7 2.17 Å; hydrogen bond O7-H···O11 1.96 Å", "delta_e_kj_per_mol": 0.41}
{"conformer": "3", "shape": "H12-O1-C2-C3 79°; O1-C2-C3-C4 -52°; C2-C3-C4-O5 -48°; C3-C4-O5-H18 164°; C3-C4-C6-O7 75°; hydrogen bond O5-H···O11 1.89 Å; hydrogen bond O7-H···O5 2.09 Å", "delta_e_kj_per_mol": 5.20}
{"conformer": "4", "shape": "H12-O1-C2-C3 -175°; O1-C2-C3-C4 62°; C2-C3-C4-O5 -70°; C3-C4-O5-H18 40°; C3-C4-C6-O7 59°; hydrogen bond O5-H···O1 1.93 Å", "delta_e_kj_per_mol": 6.92}
{"conformer": "5", "shape": "H12-O1-C2-C3 64°; O1-C2-C3-C4 72°; C2-C3-C4-O5 60°; C3-C4-O5-H18 -97°; C3-C4-C6-O7 79°; hydrogen bond O5-H···O7 2.09 Å; hydrogen bond O7-H···O1 1.83 Å", "delta_e_kj_per_mol": 7.74}

OCC[C@H](O)[C@H](O)CCF:

{"conformer": "1", "shape": "H11-O1-C2-C3 -171°; O1-C2-C3-C4 80°; C2-C3-C4-O5 68°; C3-C4-O5-H17 179°; C3-C4-C6-O7 -49°; hydrogen bond O7-H···O1 1.95 Å", "delta_e_kj_per_mol": 0.00}
{"conformer": "2", "shape": "H11-O1-C2-C3 -174°; O1-C2-C3-C4 63°; C2-C3-C4-O5 -69°; C3-C4-O5-H17 40°; C3-C4-C6-O7 63°; hydrogen bond O5-H···O1 1.92 Å; hydrogen bond O7-H···O5 2.19 Å", "delta_e_kj_per_mol": 0.36}
{"conformer": "3", "shape": "H11-O1-C2-C3 173°; O1-C2-C3-C4 -66°; C2-C3-C4-O5 -69°; C3-C4-O5-H17 -174°; C3-C4-C6-O7 179°", "delta_e_kj_per_mol": 2.55}
{"conformer": "4", "shape": "H11-O1-C2-C3 68°; O1-C2-C3-C4 -82°; C2-C3-C4-O5 -172°; C3-C4-O5-H17 -22°; C3-C4-C6-O7 -66°; hydrogen bond O1-H···O7 1.84 Å", "delta_e_kj_per_mol": 3.38}
{"conformer": "5", "shape": "H11-O1-C2-C3 -50°; O1-C2-C3-C4 76°; C2-C3-C4-O5 -56°; C3-C4-O5-H17 164°; C3-C4-C6-O7 63°; hydrogen bond O1-H···O5 2.01 Å; hydrogen bond O7-H···O5 2.28 Å", "delta_e_kj_per_mol": 4.05}

OCC[C@H](O)[C@@H](O)CCF:

{"conformer": "1", "shape": "H11-O1-C2-C3 172°; O1-C2-C3-C4 73°; C2-C3-C4-O5 57°; C3-C4-O5-H17 -97°; C3-C4-C6-O7 79°; hydrogen bond O5-H···O7 2.09 Å; hydrogen bond O7-H···O1 1.83 Å", "delta_e_kj_per_mol": 0.00}
{"conformer": "2", "shape": "H11-O1-C2-C3 -51°; O1-C2-C3-C4 75°; C2-C3-C4-O5 -54°; C3-C4-O5-H17 -171°; C3-C4-C6-O7 177°; hydrogen bond O1-H···O5 1.98 Å; hydrogen bond O5-H···O7 2.17 Å", "delta_e_kj_per_mol": 4.21}
{"conformer": "3", "shape": "H11-O1-C2-C3 -49°; O1-C2-C3-C4 71°; C2-C3-C4-O5 -58°; C3-C4-O5-H17 -83°; C3-C4-C6-O7 72°; hydrogen bond O1-H···O5 2.01 Å; hydrogen bond O5-H···O7 2.19 Å", "delta_e_kj_per_mol": 5.41}
{"conformer": "4", "shape": "H11-O1-C2-C3 -79°; O1-C2-C3-C4 -57°; C2-C3-C4-O5 68°; C3-C4-O5-H17 -46°; C3-C4-C6-O7 178°; hydrogen bond O5-H···O1 1.98 Å; hydrogen bond O7-H···O5 2.15 Å", "delta_e_kj_per_mol": 6.48}
{"conformer": "5", "shape": "H11-O1-C2-C3 68°; O1-C2-C3-C4 -76°; C2-C3-C4-O5 -172°; C3-C4-O5-H17 47°; C3-C4-C6-O7 -75°; hydrogen bond O1-H···O7 1.86 Å", "delta_e_kj_per_mol": 8.32}

OCC[C@H](O)[C@H](O)Cc1ccco1:

{"conformer": "1", "shape": "H14-O1-C2-C3 73°; O1-C2-C3-C4 62°; C2-C3-C4-O5 -67°; C3-C4-O5-H20 44°; C3-C4-C6-O7 -59°; hydrogen bond O5-H···O1 1.97 Å", "delta_e_kj_per_mol": 0.00}
{"conformer": "2", "shape": "H14-O1-C2-C3 -174°; O1-C2-C3-C4 65°; C2-C3-C4-O5 -65°; C3-C4-O5-H20 35°; C3-C4-C6-O7 63°; hydrogen bond O5-H···O1 1.90 Å; hydrogen bond O7-H···O5 2.22 Å", "delta_e_kj_per_mol": 4.25}
{"conformer": "3", "shape": "H14-O1-C2-C3 -177°; O1-C2-C3-C4 59°; C2-C3-C4-O5 -75°; C3-C4-O5-H20 48°; C3-C4-C6-O7 -179°; hydrogen bond O5-H···O1 1.96 Å; hydrogen bond O7-H···O5 2.15 Å", "delta_e_kj_per_mol": 6.07}
{"conformer": "4", "shape": "H14-O1-C2-C3 -172°; O1-C2-C3-C4 -46°; C2-C3-C4-O5 -40°; C3-C4-O5-H20 69°; C3-C4-C6-O7 65°; hydrogen bond O5-H···O1 2.25 Å", "delta_e_kj_per_mol": 6.47}
{"conformer": "5", "shape": "H14-O1-C2-C3 175°; O1-C2-C3-C4 73°; C2-C3-C4-O5 55°; C3-C4-O5-H20 -101°; C3-C4-C6-O7 77°; hydrogen bond O5-H···O7 2.11 Å; hydrogen bond O7-H···O1 1.84 Å", "delta_e_kj_per_mol": 6.92}

OCC[C@H](O)[C@H](O)S:

{"conformer": "1", "shape": "H9-O1-C2-C3 171°; O1-C2-C3-C4 73°; C2-C3-C4-O5 59°; C3-C4-O5-H15 -97°; C3-C4-C6-O7 75°; hydrogen bond O5-H···O7 2.13 Å; hydrogen bond O7-H···O1 1.84 Å", "delta_e_kj_per_mol": 0.00}
{"conformer": "2", "shape": "H9-O1-C2-C3 173°; O1-C2-C3-C4 -66°; C2-C3-C4-O5 -68°; C3-C4-O5-H15 178°; C3-C4-C6-O7 -178°", "delta_e_kj_per_mol": 0.36}
{"conformer": "3", "shape": "H9-O1-C2-C3 76°; O1-C2-C3-C4 61°; C2-C3-C4-O5 -68°; C3-C4-O5-H15 46°; C3-C4-C6-O7 -176°; hydrogen bond O5-H···O1 1.96 Å", "delta_e_kj_per_mol": 0.52}
{"conformer": "4", "shape": "H9-O1-C2-C3 39°; O1-C2-C3-C4 -68°; C2-C3-C4-O5 62°; C3-C4-O5-H15 -174°; C3-C4-C6-O7 -56°; hydrogen bond O1-H···O5 1.99 Å", "delta_e_kj_per_mol": 1.68}
{"conformer": "5", "shape": "H9-O1-C2-C3 176°; O1-C2-C3-C4 53°; C2-C3-C4-O5 174°; C3-C4-O5-H15 178°; C3-C4-C6-O7 -180°", "delta_e_kj_per_mol": 3.43}